Computed tautomers (isolated molecules, 298.15 K, from a machine-learned potential, ±2 kJ/mol):

tautomer A: tautomer B; ΔH (A to B) (kJ/mol); ΔG (A to B) (kJ/mol)
O=C(O)CC(=O)c1ccc([N+](=O)[O-])cc1: O=C(O)C=C(O)c1ccc([N+](=O)[O-])cc1; -15; -12
O=C(O)CC(=O)c1ccc([N+](=O)[O-])cc1: O=C(C=C(O)O)c1ccc([N+](=O)[O-])cc1; 12; 16
N#CC(NC(=O)c1ccccc1)C(=O)O: N#CC(N=C(O)c1ccccc1)C(=O)O; 50; 53
N#CC(NC(=O)c1ccccc1)C(=O)O: N#CC(NC(=O)c1ccccc1)=C(O)O; 42; 46
N#CC(NC(=O)c1ccccc1)C(=O)O: N#CC(N=C(O)c1ccccc1)=C(O)O; 83; 86
CC(=O)Nc1nc(C(C)C)cs1: C=C(O)Nc1nc(C(C)C)cs1; 94; 96
CC(=O)Nc1nc(C(C)C)cs1: C=C(O)N=c1[nH]c(C(C)C)cs1; 127; 129
CC(=O)Nc1nc(C(C)C)cs1: CC(O)=Nc1nc(C(C)C)cs1; 18; 22
CC(=O)Nc1nc(C(C)C)cs1: CC(=O)N=c1[nH]c(C(C)C)cs1; 25; 27
CC(=O)COCOC(C)=O: CC(=O)OCOC=C(C)O; 29; 29
CC(=O)COCOC(C)=O: C=C(O)COCOC(C)=O; 45; 49
CC(=O)COCOC(C)=O: C=C(O)OCOCC(C)=O; 100; 103
CC(=O)COCOC(C)=O: C=C(O)OCOC=C(C)O; 142; 145
CC(=O)Nc1ccc(C2CC2)o1: C=C(O)N=C1CC=C(C2CC2)O1; 113; 117
CC(=O)Nc1ccc(C2CC2)o1: C=C(O)Nc1ccc(C2CC2)o1; 101; 102
CC(=O)Nc1ccc(C2CC2)o1: CC(=O)N=C1CC=C(C2CC2)O1; 34; 37
CC(=O)Nc1ccc(C2CC2)o1: CC(O)=Nc1ccc(C2CC2)o1; 28; 32
CC(=O)ON=CC(=O)O: C=C(O)ON=CC(=O)O; 95; 98
CC(=O)Oc1nc(S(C)(=O)=O)c[nH]1: CC(=O)Oc1ncc(S(C)(=O)=O)[nH]1; 4; 4
CC(=O)Oc1nc(S(C)(=O)=O)c[nH]1: C=C(O)Oc1nc(S(C)(=O)=O)c[nH]1; 98; 100
CC(=O)Oc1nc(S(C)(=O)=O)c[nH]1: C=C(O)Oc1ncc(S(C)(=O)=O)[nH]1; 98; 101
C=CCC(=NC)c1ccc(N)cc1: C=CC=C(NC)c1ccc(N)cc1; -10; -8
C=CCC(=NC)c1ccc(N)cc1: C=CCC(NC)=C1C=CC(=N)C=C1; 80; 78